Electron affinities of radicals (computed, isolated molecules, 298.15 K, ±2 kJ/mol):

{"radical": "O=C(Br)[CH]S", "anion": "O=C(Br)[CH-]S", "electron_affinity_kj_per_mol": 256}
{"radical": "O=C(Br)C[S]", "anion": "O=C(Br)C[S-]", "electron_affinity_kj_per_mol": 275}
{"radical": "C[N+](C)([O-])CC[O]", "anion": "C[N+](C)([O-])CC[O-]", "electron_affinity_kj_per_mol": 238}
{"radical": "C=CC1CCCC[N]1", "anion": "C=CC1CCCC[N-]1", "electron_affinity_kj_per_mol": 95}
{"radical": "O=C1[CH]CC(F)CC1S", "anion": "O=C1[CH-]CC(F)CC1S", "electron_affinity_kj_per_mol": 226}
{"radical": "O=C1CCC(F)C[C]1S", "anion": "O=C1CCC(F)C[C-]1S", "electron_affinity_kj_per_mol": 183}
{"radical": "O=C1CCC(F)CC1[S]", "anion": "O=C1CCC(F)CC1[S-]", "electron_affinity_kj_per_mol": 271}
{"radical": "CC([CH]C#N)=C[N+](=O)[O-]", "anion": "CC(=C[N+](=O)[O-])[CH-]C#N", "electron_affinity_kj_per_mol": 303}